# Deprotonation enthalpies (calculated, isolated molecules, 298.15 K, ±1.9 kJ/mol)

## OCc1ccccc1O

ion formed: atom; deprotonation enthalpy (kJ/mol)
[O-]c1ccccc1CO: O; 1424.2

## CN(C)C(=O)C[SiH3]

CN(C)C(=O)[CH-][SiH3]: C; 1506.7

## NCC1COC(Cl)C1

[NH-]CC1COC(Cl)C1: N; 1609.7